Enthalpies of homolysis (computed, isolated molecules, 298.15 K, ±2 kJ/mol)

**COC(=O)N1CCN(CN)CC1**

bond: radicals formed; enthalpy of homolysis (kJ/mol)
- C-O: [CH3] + NCN1CCN(C([O])=O)CC1; 356.6
- C-O: C[O] + NCN1CCN([C]=O)CC1; 409.8
- C-N: CO[C]=O + NCN1CC[N]CC1; 408.4
- C-N: COC(=O)N1CC[N]CC1 + [CH2]N; 322.0
- C-N: [CH2]N1CCN(C(=O)OC)CC1 + [NH2]; 338.8
- C-H: [CH2]OC(=O)N1CCN(CN)CC1 + [H]; 414.7
- C-H: COC(=O)N1[CH]CN(CN)CC1 + [H]; 394.0
- C-H: COC(=O)N1C[CH]N(CN)CC1 + [H]; 387.4
- C-H: COC(=O)N1CCN([CH]N)CC1 + [H]; 386.3
- N-H: COC(=O)N1CCN(C[NH])CC1 + [H]; 424.2

**COC(=O)N1CCN(Cc2ccccc2)CC1**

- C-O: [CH3] + [O]C(=O)N1CCN(Cc2ccccc2)CC1; 356.3
- C-O: C[O] + O=[C]N1CCN(Cc2ccccc2)CC1; 409.4
- C-N: CO[C]=O + c1ccc(CN2CC[N]CC2)cc1; 408.8
- C-N: COC(=O)N1CC[N]CC1 + [CH2]c1ccccc1; 293.0
- C-C: [CH2]N1CCN(C(=O)OC)CC1 + [c]1ccccc1; 401.6
- C-H: [CH2]OC(=O)N1CCN(Cc2ccccc2)CC1 + [H]; 414.6
- C-H: COC(=O)N1[CH]CN(Cc2ccccc2)CC1 + [H]; 394.3
- C-H: COC(=O)N1C[CH]N(Cc2ccccc2)CC1 + [H]; 390.5
- C-H: COC(=O)N1CCN([CH]c2ccccc2)CC1 + [H]; 355.8
- C-H: COC(=O)N1CCN(Cc2[c]cccc2)CC1 + [H]; 471.3
- C-H: COC(=O)N1CCN(Cc2c[c]ccc2)CC1 + [H]; 471.0
- C-H: COC(=O)N1CCN(Cc2cc[c]cc2)CC1 + [H]; 472.0

**COC(=O)N1CCN(N)CC1**

- C-O: [CH3] + NN1CCN(C([O])=O)CC1; 357.0
- C-O: C[O] + NN1CCN([C]=O)CC1; 410.1
- C-N: CO[C]=O + NN1CC[N]CC1; 408.7
- N-N: COC(=O)N1CC[N]CC1 + [NH2]; 269.0
- C-H: [CH2]OC(=O)N1CCN(N)CC1 + [H]; 415.0
- C-H: COC(=O)N1[CH]CN(N)CC1 + [H]; 395.0
- C-H: COC(=O)N1C[CH]N(N)CC1 + [H]; 393.5
- N-H: COC(=O)N1CCN([NH])CC1 + [H]; 344.0

**COC(=O)N1CCN(NC(C)=O)CC1**

- C-O: [CH3] + CC(=O)NN1CCN(C([O])=O)CC1; 359.3
- C-O: C[O] + CC(=O)NN1CCN([C]=O)CC1; 412.6
- C-N: CO[C]=O + CC(=O)NN1CC[N]CC1; 408.8
- N-N: COC(=O)N1CC[N]CC1 + CC([NH])=O; 300.9
- C-N: COC(=O)N1CCN([NH])CC1 + C[C]=O; 319.2
- C-C: COC(=O)N1CCN(N[C]=O)CC1 + [CH3]; 366.8
- C-H: [CH2]OC(=O)N1CCN(NC(C)=O)CC1 + [H]; 417.4
- C-H: COC(=O)N1[CH]CN(NC(C)=O)CC1 + [H]; 394.6
- C-H: COC(=O)N1C[CH]N(NC(C)=O)CC1 + [H]; 398.9
- N-H: COC(=O)N1CCN([N]C(C)=O)CC1 + [H]; 355.1
- C-H: [CH2]C(=O)NN1CCN(C(=O)OC)CC1 + [H]; 411.8